## Conformers of O=C(O)c1cccc(Br)c1, computed (gas phase, atoms numbered as in the SMILES, hydrogens last, machine-learned potential, ±0.4 kJ/mol)

conformer: shape | energy above the lowest (kJ/mol)
1: O1-C2-O3-H11 0°; O1-C2-C4-C5 1° | 0.0
2: O1-C2-O3-H11 0°; O1-C2-C4-C5 180° | 0.3
3: O1-C2-O3-H11 -172°; O1-C2-C4-C5 21° | 26.3

15
O=C(O)c1cccc(Br)c1 conformer 1, 0.0 kJ/mol
O -0.69 -2.21 1.92
C -0.94 -1.69 0.86
O -1.91 -2.15 0.04
C -0.24 -0.51 0.31
C 0.80 0.04 1.06
C 1.48 1.16 0.59
C 1.12 1.73 -0.63
C 0.09 1.16 -1.37
Br -0.40 1.93 -3.02
C -0.60 0.05 -0.91
H -2.30 -2.91 0.50
H 1.06 -0.41 2.01
H 2.28 1.59 1.16
H 1.64 2.60 -1.01
H -1.40 -0.38 -1.49

15
O=C(O)c1cccc(Br)c1 conformer 2, 0.3 kJ/mol
O -2.58 -1.04 -1.03
C -2.04 -0.55 -0.08
O -2.69 -0.29 1.07
C -0.61 -0.16 -0.02
C -0.04 0.41 1.11
C 1.31 0.76 1.11
C 2.09 0.53 -0.02
C 1.50 -0.05 -1.14
Br 2.56 -0.36 -2.67
C 0.16 -0.39 -1.16
H -3.60 -0.59 0.93
H -0.65 0.59 1.99
H 1.75 1.20 1.98
H 3.13 0.79 -0.03
H -0.29 -0.84 -2.03

15
O=C(O)c1cccc(Br)c1 conformer 3, 26.3 kJ/mol
O -0.04 -2.95 0.92
C 0.67 -2.06 0.56
O 2.00 -2.24 0.47
C 0.14 -0.70 0.21
C -1.11 -0.34 0.71
C -1.65 0.90 0.41
C -0.95 1.79 -0.41
C 0.28 1.41 -0.92
Br 1.22 2.60 -2.05
C 0.84 0.18 -0.62
H 2.44 -1.40 0.29
H -1.64 -1.05 1.33
H -2.61 1.18 0.81
H -1.37 2.76 -0.65
H 1.79 -0.09 -1.07